# Calculated bond dissociation enthalpies (gas phase, 298.15 K, some bonds left out, from a machine-learned potential, ±0.5 kcal/mol)

## CC(=O)c1cnncn1

{"bond": "C-C", "radicals_formed": "C[C]=O + [c]1cnncn1", "bond_dissociation_enthalpy_kcal_per_mol": 89.9}
{"bond": "C-C", "radicals_formed": "[CH3] + O=[C]c1cnncn1", "bond_dissociation_enthalpy_kcal_per_mol": 89.9}
{"bond": "C-H", "radicals_formed": "[CH2]C(=O)c1cnncn1 + [H]", "bond_dissociation_enthalpy_kcal_per_mol": 95.4}
{"bond": "C-H", "radicals_formed": "CC(=O)c1cnn[c]n1 + [H]", "bond_dissociation_enthalpy_kcal_per_mol": 110.5}
{"bond": "C-H", "radicals_formed": "CC(=O)c1[c]nncn1 + [H]", "bond_dissociation_enthalpy_kcal_per_mol": 110.8}

## CC(=O)c1cnnnc1OC(F)(F)F

{"bond": "C-O", "radicals_formed": "CC(=O)c1cnnnc1[O] + F[C](F)F", "bond_dissociation_enthalpy_kcal_per_mol": 79.0}
{"bond": "C-C", "radicals_formed": "C[C]=O + FC(F)(F)Oc1[c]cnnn1", "bond_dissociation_enthalpy_kcal_per_mol": 94.4}
{"bond": "C-H", "radicals_formed": "[CH2]C(=O)c1cnnnc1OC(F)(F)F + [H]", "bond_dissociation_enthalpy_kcal_per_mol": 95.7}
{"bond": "C-O", "radicals_formed": "CC(=O)c1[c]nnnc1 + [O]C(F)(F)F", "bond_dissociation_enthalpy_kcal_per_mol": 104.9}
{"bond": "C-H", "radicals_formed": "CC(=O)c1[c]nnnc1OC(F)(F)F + [H]", "bond_dissociation_enthalpy_kcal_per_mol": 110.6}
{"bond": "C-F", "radicals_formed": "CC(=O)c1cnnnc1O[C](F)F + [F]", "bond_dissociation_enthalpy_kcal_per_mol": 126.1}